Electron affinities of radicals (computed, gas phase, 298.15 K, from a machine-learned potential, ±2 kJ/mol):

radical	anion	electron affinity (kJ/mol)
[C]#CCC(N)C(=O)OC	[C-]#CCC(N)C(=O)OC	310
C#CC[C](N)C(=O)OC	C#CC[C-](N)C(=O)OC	106
C#CCC([NH])C(=O)OC	C#CCC([NH-])C(=O)OC	143
CN(C)[CH]C(=O)OCC(=O)O	CN(C)[CH-]C(=O)OCC(=O)O	196
CN(C)CC(=O)O[CH]C(=O)O	CN(C)CC(=O)O[CH-]C(=O)O	193
CN(C)CC(=O)OCC([O])=O	CN(C)CC(=O)OCC(=O)[O-]	377